Computed conformers of CN(C)[C@@](F)(Sc1ncn[nH]1)[C@@H](O)C(C)(C)C (gas phase, atoms numbered as in the SMILES, hydrogens last, from a machine-learned potential, ±0.004 eV)

conformer  shape                                                                                                                            ΔE (eV)
1          C1-N2-C4-F5 -176°; N2-C4-S6-C7 173°; C4-S6-C7-N8 -81°; N2-C4-C12-O13 -77°; C4-C12-O13-H27 -85°; hydrogen bond O13-H···N8 2.00 Å  0.000
2          C1-N2-C4-F5 -169°; N2-C4-S6-C7 -61°; C4-S6-C7-N8 117°; N2-C4-C12-O13 25°; C4-C12-O13-H27 -4°; hydrogen bond O13-H···N2 1.92 Å    0.206
3          C1-N2-C4-F5 -47°; N2-C4-S6-C7 -79°; C4-S6-C7-N8 121°; N2-C4-C12-O13 -79°; C4-C12-O13-H27 -85°                                    0.218
4          C1-N2-C4-F5 -178°; N2-C4-S6-C7 72°; C4-S6-C7-N8 55°; N2-C4-C12-O13 34°; C4-C12-O13-H27 -8°; hydrogen bond O13-H···N2 2.00 Å      0.270